Tautomers, computed (isolated molecules, 298.15 K, ±0.6 kcal/mol)

| tautomer A | tautomer B | ΔH (A to B) (kcal/mol) | ΔG (A to B) (kcal/mol) |
| --- | --- | --- | --- |
| CCNC(=O)c1cccc(N(C)C)c1 | CCN=C(O)c1cccc(N(C)C)c1 | 14.3 | 14.3 |